Bonds broken and formed, calculated (gas phase, 298.15 K, bond dissociation enthalpies in kcal/mol, from a machine-learned potential, ±0.5 kcal/mol)

OCCC(O)CBr + hydrogen sulfide (S) → OCCS + OCCBr
Broken: C-C in OCCC(O)CBr 85.6, S-H in hydrogen sulfide (S) 90.9
Formed: C-S in OCCS 76.5, C-H in OCCBr 92.0
ΔH = 176.5 - 168.5 = 8.0 kcal/mol

CS(=O)(=O)COCC#N + water (O) → CS(=O)(=O)CO + N#CCO
Broken: C-O in CS(=O)(=O)COCC#N 88.3, O-H in water (O) 118.6
Formed: C-O in CS(=O)(=O)CO 97.1, O-H in N#CCO 107.3
ΔH = 206.9 - 204.4 = 2.5 kcal/mol

NC(=O)CCCC(=O)O + hydrogen chloride (Cl) → NC(=O)Cl + CCCC(=O)O
Broken: C-C in NC(=O)CCCC(=O)O 88.6, Cl-H in hydrogen chloride (Cl) 103.0
Formed: C-Cl in NC(=O)Cl 84.4, C-H in CCCC(=O)O 101.6
ΔH = 191.6 - 186.0 = 5.6 kcal/mol

CC(=O)CC(C)C#N + water (O) → CC(=O)CC(C)O + hydrogen cyanide (C#N)
Broken: C-C in CC(=O)CC(C)C#N 119.4, O-H in water (O) 118.6
Formed: C-O in CC(=O)CC(C)O 98.0, C-H in hydrogen cyanide (C#N) 126.3
ΔH = 238.0 - 224.3 = 13.7 kcal/mol